**Computed geometry and vibrations (gas phase, Å, at the energy minimum)**

CC(=O)Nc1cnc(-c2ccccc2)nc1, C12H11N3O

Harmonic vibrations (cm^-1): 26, 39, 41, 51, 97, 102, 186, 188, 256, 329, 362, 403, 410, 414, 462, 477, 510, 555, 565, 617, 624, 654, 678, 705, 759, 763, 830, 863, 868, 941, 957, 970, 989, 1002, 1011, 1015, 1018, 1045, 1051, 1058, 1090, 1098, 1172, 1194, 1201, 1264, 1269, 1301, 1334, 1350, 1356, 1402, 1414, 1473, 1479, 1485, 1498, 1535, 1549, 1607, 1632, 1637, 1652, 1768, 3055, 3130, 3132, 3169, 3181, 3192, 3203, 3217, 3219, 3244, 3629
Zero-point energy: 133.0 kcal/mol
Entropy at 298.15 K (vibrations below 60 cm^-1 counted as 60): 494.5 J/(mol K)
Rotational constants (GHz): 2.229, 0.214, 0.196

27
C12H11N3O
C 0.43 -5.55 0.27
C -0.22 -4.19 0.17
O -1.42 -4.03 0.17
N 0.68 -3.14 0.11
C 0.38 -1.78 0.06
C 1.44 -0.87 0.05
N 1.28 0.44 0.00
C 0.01 0.88 -0.04
C -0.20 2.35 -0.11
C -1.49 2.87 -0.15
C -1.69 4.25 -0.21
C -0.59 5.11 -0.23
C 0.70 4.59 -0.19
C 0.90 3.22 -0.13
N -1.07 0.10 -0.03
C -0.89 -1.22 0.02
H 0.57 -5.79 1.33
H -0.24 -6.28 -0.16
H 1.40 -5.59 -0.22
H 1.65 -3.38 0.12
H 2.47 -1.23 0.09
H -2.33 2.19 -0.13
H -2.69 4.64 -0.24
H -0.75 6.18 -0.28
H 1.55 5.26 -0.21
H 1.89 2.80 -0.10
H -1.77 -1.84 0.03

COc1coc(CCCc2cnsc2)c1, C11H13NO2S

Harmonic vibrations (cm^-1): 20, 34, 46, 62, 85, 108, 190, 204, 231, 246, 310, 335, 349, 388, 431, 504, 518, 574, 614, 634, 658, 682, 697, 699, 728, 786, 802, 813, 823, 870, 880, 907, 944, 970, 995, 998, 1032, 1072, 1090, 1137, 1159, 1170, 1177, 1186, 1195, 1220, 1261, 1263, 1302, 1335, 1348, 1366, 1386, 1396, 1423, 1438, 1479, 1480, 1490, 1494, 1500, 1517, 1579, 1606, 1672, 3017, 3040, 3044, 3049, 3082, 3086, 3093, 3103, 3163, 3186, 3235, 3262, 3299
Zero-point energy: 140.9 kcal/mol
Entropy at 298.15 K (vibrations below 60 cm^-1 counted as 60): 502.6 J/(mol K)
Rotational constants (GHz): 1.019, 0.272, 0.230

28
C11H13NO2S
C -0.10 -4.55 -1.18
O -0.48 -3.25 -1.59
C 0.27 -2.27 -1.04
C 1.30 -2.35 -0.17
O 1.76 -1.09 0.11
C 1.00 -0.22 -0.61
C 1.32 1.23 -0.45
C 1.25 1.68 1.01
C -0.12 1.44 1.65
C -1.21 2.19 0.96
C -1.35 3.61 0.97
N -2.35 4.12 0.28
S -3.20 2.89 -0.42
C -2.22 1.65 0.19
C 0.07 -0.89 -1.33
H -0.76 -5.25 -1.69
H -0.19 -4.67 -0.10
H 0.94 -4.75 -1.48
H 1.81 -3.16 0.33
H 0.61 1.79 -1.05
H 2.32 1.43 -0.84
H 1.50 2.74 1.06
H 2.01 1.15 1.59
H -0.34 0.37 1.63
H -0.08 1.73 2.70
H -0.70 4.28 1.50
H -2.39 0.61 -0.02
H -0.66 -0.46 -2.00

O=CCC(=O)c1cccc(-c2ccccc2)c1, C15H12O2

Harmonic vibrations (cm^-1): 32, 44, 56, 79, 84, 108, 147, 194, 226, 280, 294, 360, 374, 412, 430, 477, 479, 516, 561, 606, 621, 629, 700, 707, 710, 729, 774, 822, 828, 861, 896, 926, 943, 955, 960, 991, 1007, 1009, 1013, 1019, 1042, 1060, 1068, 1095, 1104, 1113, 1174, 1181, 1187, 1205, 1267, 1283, 1301, 1324, 1339, 1351, 1365, 1415, 1446, 1474, 1486, 1519, 1541, 1620, 1633, 1649, 1655, 1730, 1777, 2956, 3077, 3150, 3177, 3179, 3184, 3190, 3198, 3199, 3202, 3209, 3215
Zero-point energy: 143.2 kcal/mol
Entropy at 298.15 K (vibrations below 60 cm^-1 counted as 60): 506.5 J/(mol K)
Rotational constants (GHz): 0.796, 0.300, 0.226

29
C15H12O2
O 1.36 -2.49 2.08
C 1.64 -3.16 1.12
C 2.40 -2.65 -0.08
C 1.49 -2.64 -1.31
O 1.54 -3.56 -2.10
C 0.53 -1.52 -1.46
C -0.24 -1.47 -2.63
C -1.16 -0.44 -2.79
C -1.32 0.52 -1.80
C -0.57 0.48 -0.63
C -0.74 1.49 0.44
C -1.01 2.83 0.12
C -1.18 3.77 1.12
C -1.10 3.40 2.46
C -0.83 2.07 2.78
C -0.66 1.13 1.78
C 0.37 -0.55 -0.48
H 1.33 -4.22 1.06
H 2.80 -1.66 0.14
H 3.21 -3.35 -0.30
H -0.11 -2.23 -3.38
H -1.76 -0.39 -3.69
H -2.06 1.30 -1.93
H -1.05 3.13 -0.92
H -1.37 4.80 0.86
H -1.23 4.13 3.24
H -0.77 1.77 3.82
H -0.47 0.09 2.05
H 0.96 -0.58 0.43

C[C@H](N)c1cc(/N=N/[C@H]2CCC[C@]3(O)CCOC[C@@H]23)[nH]n1, C14H23N5O2

Harmonic vibrations (cm^-1): 8, 21, 40, 42, 72, 90, 111, 158, 170, 203, 219, 231, 239, 248, 270, 280, 323, 341, 358, 372, 381, 393, 422, 428, 446, 459, 484, 491, 531, 549, 558, 581, 637, 669, 685, 702, 728, 750, 791, 829, 837, 849, 877, 904, 916, 927, 945, 955, 988, 989, 1008, 1020, 1021, 1036, 1048, 1057, 1069, 1077, 1113, 1118, 1135, 1144, 1166, 1174, 1176, 1189, 1196, 1205, 1231, 1252, 1265, 1275, 1291, 1308, 1327, 1332, 1336, 1343, 1351, 1358, 1370, 1377, 1388, 1393, 1395, 1397, 1411, 1426, 1427, 1447, 1468, 1475, 1484, 1489, 1498, 1499, 1500, 1508, 1510, 1512, 1552, 1596, 1672, 3004, 3022, 3031, 3036, 3037, 3040, 3042, 3046, 3048, 3053, 3086, 3092, 3094, 3096, 3102, 3115, 3116, 3136, 3268, 3491, 3569, 3681, 3746
Zero-point energy: 238.5 kcal/mol
Entropy at 298.15 K (vibrations below 60 cm^-1 counted as 60): 598.3 J/(mol K)
Rotational constants (GHz): 0.683, 0.134, 0.124

44
C14H23N5O2
C -5.26 2.99 -1.98
C -3.99 3.63 -1.45
N -3.52 4.62 -2.42
C -2.97 2.58 -1.10
C -2.90 1.78 0.06
C -1.82 0.96 -0.15
N -1.30 -0.00 0.72
N -0.30 -0.60 0.28
C 0.25 -1.60 1.20
C 0.09 -2.97 0.53
C 1.28 -3.88 0.83
C 2.57 -3.29 0.26
C 2.66 -1.76 0.40
O 2.33 -1.12 -0.85
C 4.09 -1.32 0.72
C 4.14 0.15 1.06
O 3.29 0.46 2.16
C 1.94 0.20 1.81
C 1.72 -1.27 1.50
N -1.32 1.27 -1.36
N -2.00 2.26 -1.96
H -5.66 2.26 -1.28
H -5.05 2.47 -2.92
H -6.01 3.75 -2.17
H -4.23 4.17 -0.53
H -2.69 5.07 -2.06
H -3.23 4.14 -3.26
H -3.53 1.80 0.93
H -0.33 -1.55 2.13
H -0.85 -3.42 0.84
H 0.03 -2.83 -0.56
H 1.10 -4.87 0.42
H 1.37 -4.01 1.91
H 2.64 -3.51 -0.81
H 3.43 -3.76 0.74
H 1.40 -0.90 -0.85
H 4.45 -1.90 1.58
H 4.72 -1.54 -0.13
H 5.14 0.45 1.38
H 3.86 0.75 0.19
H 1.33 0.51 2.66
H 1.66 0.82 0.95
H 1.99 -1.83 2.41
H -0.51 0.87 -1.81

C[C@H](N)c1cc(/N=N/[C@@H]2CCC[C@]3(O)CCOC[C@@H]23)[nH]n1, C14H23N5O2

Harmonic vibrations (cm^-1): 10, 21, 44, 45, 70, 94, 101, 150, 162, 197, 205, 218, 234, 257, 272, 296, 319, 332, 339, 360, 373, 394, 434, 442, 454, 486, 492, 516, 538, 558, 572, 595, 628, 668, 680, 701, 730, 777, 811, 826, 851, 864, 883, 906, 918, 932, 932, 942, 987, 993, 1008, 1022, 1032, 1042, 1051, 1054, 1071, 1080, 1099, 1118, 1132, 1137, 1142, 1162, 1180, 1187, 1202, 1208, 1238, 1260, 1265, 1274, 1289, 1303, 1310, 1331, 1334, 1341, 1349, 1350, 1372, 1381, 1389, 1392, 1395, 1400, 1410, 1415, 1429, 1438, 1472, 1477, 1486, 1490, 1495, 1498, 1503, 1508, 1510, 1520, 1543, 1598, 1672, 3003, 3011, 3024, 3028, 3031, 3036, 3041, 3047, 3051, 3054, 3084, 3085, 3098, 3099, 3103, 3115, 3122, 3136, 3269, 3491, 3568, 3683, 3772
Zero-point energy: 238.6 kcal/mol
Entropy at 298.15 K (vibrations below 60 cm^-1 counted as 60): 600.2 J/(mol K)
Rotational constants (GHz): 0.744, 0.122, 0.112

44
C14H23N5O2
C -4.93 -3.56 -1.46
C -3.83 -4.33 -0.73
N -4.42 -5.05 0.40
C -2.70 -3.40 -0.35
C -1.82 -2.71 -1.21
C -1.02 -1.98 -0.36
N 0.03 -1.12 -0.70
N 0.56 -0.58 0.30
C 1.65 0.33 -0.06
C 2.92 -0.11 0.65
C 4.05 0.88 0.38
C 3.65 2.27 0.84
C 2.37 2.75 0.18
O 2.66 2.86 -1.22
C 1.92 4.11 0.73
C 0.43 4.34 0.44
O 0.03 3.59 -0.70
C -0.02 2.21 -0.38
C 1.23 1.74 0.38
N -1.43 -2.24 0.89
N -2.45 -3.11 0.92
H -5.70 -4.25 -1.78
H -5.37 -2.83 -0.79
H -4.53 -3.04 -2.32
H -3.42 -5.08 -1.41
H -3.70 -5.57 0.88
H -4.75 -4.37 1.07
H -1.76 -2.74 -2.28
H 1.79 0.32 -1.14
H 3.19 -1.11 0.30
H 2.73 -0.18 1.72
H 4.27 0.90 -0.69
H 4.95 0.56 0.89
H 3.49 2.27 1.92
H 4.44 3.00 0.63
H 1.89 3.27 -1.62
H 2.54 4.87 0.27
H 2.09 4.14 1.81
H -0.19 4.05 1.30
H 0.23 5.39 0.22
H -0.93 2.00 0.21
H -0.11 1.69 -1.33
H 1.02 1.70 1.46
H -1.04 -1.87 1.74

C[C@H](N)c1cc(/N=N/[C@@H]2CCC[C@@]3(O)CCOC[C@H]23)[nH]n1, C14H23N5O2

Harmonic vibrations (cm^-1): 10, 22, 40, 43, 72, 92, 110, 151, 176, 205, 221, 225, 238, 245, 267, 279, 318, 343, 362, 374, 376, 396, 413, 438, 444, 456, 481, 493, 529, 548, 559, 579, 638, 661, 687, 697, 728, 750, 791, 828, 837, 849, 877, 905, 917, 930, 945, 955, 987, 989, 1008, 1020, 1022, 1036, 1048, 1057, 1070, 1080, 1114, 1119, 1134, 1144, 1165, 1175, 1181, 1189, 1192, 1205, 1232, 1251, 1266, 1274, 1292, 1308, 1328, 1332, 1337, 1343, 1350, 1358, 1370, 1377, 1388, 1393, 1394, 1396, 1411, 1426, 1429, 1445, 1468, 1472, 1484, 1490, 1498, 1499, 1500, 1508, 1510, 1512, 1551, 1597, 1672, 3003, 3021, 3031, 3037, 3037, 3041, 3042, 3042, 3048, 3053, 3085, 3092, 3094, 3096, 3102, 3115, 3115, 3137, 3270, 3491, 3569, 3680, 3749
Zero-point energy: 238.5 kcal/mol
Entropy at 298.15 K (vibrations below 60 cm^-1 counted as 60): 598.7 J/(mol K)
Rotational constants (GHz): 0.672, 0.134, 0.125

44
C14H23N5O2
C 3.66 -4.34 2.40
C 4.12 -3.67 1.10
N 5.44 -3.10 1.31
C 3.08 -2.68 0.64
C 1.79 -2.94 0.14
C 1.25 -1.70 -0.11
N -0.02 -1.40 -0.61
N -0.23 -0.18 -0.75
C -1.56 0.12 -1.29
C -1.35 0.75 -2.68
C -2.39 1.83 -2.96
C -2.25 2.99 -1.97
C -1.91 2.53 -0.54
O -0.50 2.70 -0.29
C -2.62 3.39 0.50
C -2.45 2.83 1.90
O -2.93 1.50 1.96
C -2.18 0.65 1.12
C -2.31 1.07 -0.34
N 2.20 -0.79 0.23
N 3.32 -1.37 0.68
H 2.68 -4.79 2.28
H 3.59 -3.59 3.19
H 4.38 -5.10 2.69
H 4.21 -4.44 0.34
H 5.76 -2.66 0.45
H 5.38 -2.35 1.98
H 1.30 -3.89 -0.02
H -2.11 -0.82 -1.37
H -0.36 1.21 -2.71
H -1.37 -0.03 -3.44
H -2.28 2.20 -3.98
H -3.39 1.39 -2.90
H -1.46 3.66 -2.29
H -3.18 3.56 -1.96
H -0.05 1.86 -0.47
H -3.68 3.43 0.26
H -2.22 4.41 0.44
H -1.39 2.85 2.18
H -3.02 3.40 2.62
H -1.13 0.67 1.43
H -2.56 -0.36 1.27
H -3.37 1.00 -0.59
H 2.13 0.21 0.17